Electron affinities of radicals (computed, gas phase, 298.15 K, machine-learned potential, ±0.5 kcal/mol)

| radical | anion | electron affinity (kcal/mol) |
| --- | --- | --- |
| [CH2]C(=O)c1ccc(C(F)(F)F)c(C=C)c1 | C=Cc1cc(C([CH2-])=O)ccc1C(F)(F)F | 56.0 |
| CO[N]c1ccncn1 | CO[N-]c1ccncn1 | 51.5 |
| C=CC1=CC=C(C=C)[N]1 | C=Cc1ccc(C=C)[n-]1 | 50.2 |
| CC(C)(C)c1ccncc1[NH] | CC(C)(C)c1ccncc1[NH-] | 45.2 |
| [O]S(=O)(=O)Oc1ncccc1C(=O)O | O=C(O)c1cccnc1OS(=O)(=O)[O-] | 129.7 |